Calculated bond strengths of NC1COC(F)C1 (isolated molecules, 298.15 K, from a machine-learned potential, ±1.8 kJ/mol)

| bond | radicals formed | bond dissociation enthalpy (kJ/mol) |
| --- | --- | --- |
| C-N | [NH2] + FC1C[CH]CO1 | 356 |
| C-F | NC1C[CH]OC1 + [F] | 491 |
| N-H | [NH]C1COC(F)C1 + [H] | 423 |
| C-H | N[C]1COC(F)C1 + [H] | 388 |
| C-H | NC1[CH]OC(F)C1 + [H] | 404 |
| C-H | NC1CO[C](F)C1 + [H] | 420 |
| C-H | NC1[CH]C(F)OC1 + [H] | 420 |